## Computed reaction thermochemistry (gas phase, 298.15 K, ±0.6 kcal/mol)

reaction	type	heat of reaction (kcal/mol)
Nc1cccc(C(=O)OCBr)c1 + ClCl = Nc1ccc(Cl)c(C(=O)OCBr)c1 + Cl	chlorination of the aromatic ring	-23.5
OCCCO + ClCl = OCCC(O)Cl + Cl	chlorination of a saturated carbon	-35.6